Proton affinities (calculated, gas phase, 298.15 K, ±0.5 kcal/mol)

**N=C(Cc1ccccc1)OCCC(=O)O**

ion formed,atom,proton affinity (kcal/mol)
[NH2+]=C(Cc1ccccc1)OCCC(=O)O,N,235.0

**CC(=O)ON1CCC(C=O)C1**

ion formed,atom,proton affinity (kcal/mol)
CC(=O)O[NH+]1CCC(C=O)C1,N,223.5
CC(=[OH+])ON1CCC(C=O)C1,O,212.0

**COc1cc(C2CC2)on1**

ion formed,atom,proton affinity (kcal/mol)
COc1cc(C2CC2)o[nH+]1,N,216.5
C[OH+]c1cc(C2CC2)on1,O,178.8

**C#CCNC(=O)OCBr**

ion formed,atom,proton affinity (kcal/mol)
C#CCNC(=[OH+])OCBr,O,200.4
C#CCNC(=O)[OH+]CBr,O,172.3

**CC(=O)CC(=O)CC(=O)c1ccccc1**

ion formed,atom,proton affinity (kcal/mol)
CC(=O)CC(=O)CC(=[OH+])c1ccccc1,O,216.3
CC(=[OH+])CC(=O)CC(=O)c1ccccc1,O,213.7

**C[Si](C)(C)C1(Cl)CCOCC1**

ion formed,atom,proton affinity (kcal/mol)
C[Si](C)(C)C1(Cl)CC[OH+]CC1,O,198.5

**CN(C)CC(N)CCl**

ion formed,atom,proton affinity (kcal/mol)
C[NH+](C)CC(N)CCl,N,234.8
CN(C)CC([NH3+])CCl,N,227.0